**Proton affinities, computed (isolated molecules, 298.15 K, from a machine-learned potential, ±0.6 kcal/mol)**

CS(=O)(=O)CNC(=O)OCC#N:

| ion formed | atom | proton affinity (kcal/mol) |
| --- | --- | --- |
| CS(=O)(=O)CNC(=[OH+])OCC#N | O | 198.6 |
| CS(=O)(=[OH+])CNC(=O)OCC#N | O | 197.5 |

COC(=O)C=NOC(=O)CCCO:

| ion formed | atom | proton affinity (kcal/mol) |
| --- | --- | --- |
| COC(=O)C=NOC(=[OH+])CCCO | O | 213.6 |
| COC(=O)C=[NH+]OC(=O)CCCO | N | 212.3 |
| COC(=[OH+])C=NOC(=O)CCCO | O | 210.7 |